## Calculated deprotonation enthalpies (gas phase, 298.15 K, ±2 kJ/mol)

### O=C(O)n1ccc(F)c1

ion formed: atom; deprotonation enthalpy (kJ/mol)
O=C([O-])n1ccc(F)c1: O; 1359.5

### O=C(O)n1cccn1

O=C([O-])n1cccn1: O; 1386.2

### O=C(O)n1ccnn1

O=C([O-])n1ccnn1: O; 1346.9

### O=C(O)n1cnc(O)n1

O=C([O-])n1cnc(O)n1: O; 1350.5
O=C(O)n1cnc([O-])n1: O; 1372.6

### O=C(O)n1cncn1

O=C([O-])n1cncn1: O; 1350.3

### O=C(O)n1nccn1

O=C([O-])n1nccn1: O; 1364.9

### O=C(O)n1nncc1CS(=O)(=O)c1ccccc1F

O=C([O-])n1nncc1CS(=O)(=O)c1ccccc1F: O; 1311.9
O=C(O)n1nncc1[CH-]S(=O)(=O)c1ccccc1F: C; 1385.3

### O=C(OC(F)B(O)O)N(O)CSc1ccc(Cl)cc1

O=C(OC(F)B([O-])O)N(O)CSc1ccc(Cl)cc1: O; 1363.3

### O=C(OC1(C(=O)Nc2csnn2)CCCCCC1)c1ccccc1

O=C(OC1(C(=O)[N-]c2csnn2)CCCCCC1)c1ccccc1: N; 1397.6